Conformers (calculated, gas phase, atoms numbered as in the SMILES, hydrogens last, ±0.1 kcal/mol)

c1cc2c([nH]1)CCCCC2

conformer: shape | ΔE (kcal/mol)
1: differs in other angles | 0.00
2: differs in other angles | 1.63

c1cc2c([nH]1)CCCCCN2

1: differs in other angles | 0.00
2: differs in other angles | 0.25
3: differs in other angles | 0.78
4: differs in other angles | 2.39

c1cc2c([nH]1)N(CCCc1cnns1)CC2

1: C4-N6-C7-C8 -162°; N6-C7-C8-C9 53°; C7-C8-C9-C10 53°; C8-C9-C10-C11 -99° | 0.00
2: C4-N6-C7-C8 171°; N6-C7-C8-C9 -50°; C7-C8-C9-C10 -54°; C8-C9-C10-C11 -90° | 0.19
3: C4-N6-C7-C8 -75°; N6-C7-C8-C9 -50°; C7-C8-C9-C10 -56°; C8-C9-C10-C11 106° | 1.67
4: C4-N6-C7-C8 -175°; N6-C7-C8-C9 59°; C7-C8-C9-C10 -177°; C8-C9-C10-C11 106° | 2.22
5: C4-N6-C7-C8 -174°; N6-C7-C8-C9 60°; C7-C8-C9-C10 -176°; C8-C9-C10-C11 -103° | 2.23

c1cc2c(c(C[C@@]34CCC[C@@H]3C[C@@H]3CCNCC[C@@H]34)c1)CCC2

1: C4-C5-C6-C7 -96°; C5-C6-C7-C8 67° | 0.00
2: C4-C5-C6-C7 97°; C5-C6-C7-C8 59° | 0.19
3: C4-C5-C6-C7 99°; C5-C6-C7-C8 64° | 0.26
4: C4-C5-C6-C7 95°; C5-C6-C7-C8 179° | 0.31
5: C4-C5-C6-C7 94°; C5-C6-C7-C8 179° | 0.31

c1cc2c(c(C[C@@]34CCC[C@H]3C[C@@H]3CCNCC[C@@H]34)c1)CCC2

1: C4-C5-C6-C7 99°; C5-C6-C7-C8 69° | 0.00
2: C4-C5-C6-C7 -96°; C5-C6-C7-C8 68° | 0.56
3: C4-C5-C6-C7 -176°; C5-C6-C7-C8 68° | 1.67
4: C4-C5-C6-C7 -177°; C5-C6-C7-C8 68° | 1.71
5: C4-C5-C6-C7 100°; C5-C6-C7-C8 73° | 1.91

c1cc2c(c(CC[C@@H]3C[C@@H]4CCN[C@@H]4CCN3)c1)CCC2

1: C4-C5-C6-C7 70°; C5-C6-C7-C8 58°; C6-C7-C8-C9 -176° | 0.00
2: C4-C5-C6-C7 77°; C5-C6-C7-C8 178°; C6-C7-C8-C9 -176° | 0.10
3: C4-C5-C6-C7 107°; C5-C6-C7-C8 -66°; C6-C7-C8-C9 -161° | 0.33
4: C4-C5-C6-C7 -80°; C5-C6-C7-C8 171°; C6-C7-C8-C9 -178° | 0.91
5: C4-C5-C6-C7 78°; C5-C6-C7-C8 -179°; C6-C7-C8-C9 -176° | 2.12